Geometry and vibrations (computed, isolated molecules, Å, at the energy minimum):

C[Si](C)(C)[C@@]12CCCC[C@@H]1[C@@H](/N=N/[C@H]1Cc3nn[nH]c3[C@H]1Br)CC2, C17H28BrN5Si

52
C[Si](C)(C)[C@@]12CCCC[C@@H]1[C@@H](/N=N/[C@H]1Cc3nn[nH]c3[C@H]1Br)CC2 C17H28BrN5Si
N 0.88 1.54 2.12
H 1.95 6.48 -0.42
C 1.01 3.00 2.10
C 1.43 -1.21 -0.10
H 0.75 -2.28 -3.14
H -2.35 0.15 2.19
C 1.06 3.64 0.68
Si -1.50 -1.72 -2.19
H 0.82 -3.71 -1.11
C 2.48 4.80 2.18
H 1.53 -2.52 1.61
C -1.78 -0.68 1.78
N 2.19 6.04 0.46
H 2.05 3.59 3.94
C -1.10 -1.72 -0.33
H 0.08 3.74 0.24
H 0.80 -4.57 0.42
H -0.27 -3.72 -3.05
C -0.32 -0.28 1.52
C 1.82 4.86 0.99
H -0.55 -2.52 -4.31
H 1.67 -1.26 -1.17
H -1.49 -3.85 -0.19
N 3.22 5.93 2.35
H -0.13 0.19 -0.54
H 3.08 2.81 2.73
H -1.81 -1.49 2.51
C -0.27 -2.65 -3.26
C -2.32 -1.15 0.42
Br 2.06 2.55 -0.62
H -3.42 -2.58 -3.49
H -3.13 -1.88 0.52
C 2.25 3.50 2.87
C -3.17 -2.53 -2.42
H 2.67 -2.91 0.33
H 2.12 -0.47 0.33
H 0.11 3.42 2.57
H -1.96 0.06 -3.82
H -2.73 -0.29 -0.12
H -0.95 -3.14 1.31
C -1.57 0.04 -2.80
H -2.22 0.67 -2.19
C 1.65 -2.58 0.52
N -0.17 1.17 1.58
H -3.96 -1.97 -1.93
H -3.19 -3.55 -2.03
C -0.00 -0.71 0.07
C -0.78 -3.13 0.22
H 0.37 -0.73 2.24
C 0.65 -3.59 -0.04
H -0.58 0.50 -2.82
N 3.03 6.68 1.30

Harmonic vibrations (cm^-1): 5, 17, 29, 44, 53, 57, 87, 117, 120, 141, 151, 161, 169, 175, 188, 201, 204, 215, 230, 237, 249, 254, 266, 297, 308, 320, 335, 355, 384, 421, 437, 468, 487, 512, 538, 562, 596, 605, 641, 658, 670, 678, 692, 696, 707, 718, 733, 744, 764, 766, 806, 809, 836, 842, 857, 859, 864, 870, 884, 902, 941, 948, 960, 980, 995, 1014, 1023, 1036, 1054, 1059, 1068, 1083, 1092, 1097, 1121, 1134, 1148, 1158, 1174, 1181, 1201, 1204, 1225, 1237, 1244, 1254, 1258, 1280, 1286, 1287, 1293, 1297, 1301, 1306, 1328, 1337, 1346, 1350, 1353, 1370, 1374, 1376, 1386, 1393, 1396, 1408, 1459, 1460, 1461, 1471, 1472, 1478, 1485, 1489, 1494, 1496, 1498, 1502, 1509, 1544, 1590, 1612, 2999, 3018, 3022, 3023, 3024, 3024, 3029, 3031, 3036, 3046, 3047, 3058, 3065, 3067, 3070, 3075, 3083, 3092, 3102, 3102, 3105, 3108, 3110, 3112, 3117, 3127, 3162, 3673
Zero-point energy: 1154 kJ/mol
Entropy at 298.15 K (vibrations below 60 cm^-1 counted as 60): 700.7 J/(mol K)
Rotational constants (GHz): 0.409, 0.097, 0.092

NC(=O)CC(=O)OCF, C4H6FNO3

15
NC(=O)CC(=O)OCF C4H6FNO3
O 0.89 1.17 0.83
H 1.28 3.09 1.23
H 1.65 -0.97 0.06
H 0.32 -1.63 0.99
C 0.11 -1.84 -1.11
O -1.17 0.64 0.09
H -1.49 -2.16 -2.30
C -0.03 0.32 0.32
H -1.73 -0.92 -1.09
F -0.19 2.40 2.39
N -1.18 -1.67 -1.48
C 0.57 -1.04 0.11
O 0.87 -2.61 -1.64
H -0.32 2.78 0.44
C 0.41 2.45 1.16

Harmonic vibrations (cm^-1): 25, 47, 77, 115, 213, 313, 368, 388, 409, 504, 540, 604, 617, 708, 752, 893, 918, 970, 1075, 1098, 1131, 1185, 1197, 1229, 1319, 1368, 1385, 1451, 1465, 1522, 1625, 1772, 1806, 3059, 3111, 3162, 3188, 3571, 3718
Zero-point energy: 292 kJ/mol
Entropy at 298.15 K (vibrations below 60 cm^-1 counted as 60): 400.7 J/(mol K)
Rotational constants (GHz): 4.792, 0.757, 0.688